Computed bond dissociation enthalpies (gas phase, 298.15 K, from a machine-learned potential, ±1.9 kJ/mol):

CSCSCBr:

| bond | radicals formed | bond dissociation enthalpy (kJ/mol) |
| --- | --- | --- |
| C-S | [CH3] + [S]CSCBr | 315.3 |
| C-S | C[S] + [CH2]SCBr | 286.1 |
| C-S | [CH2]SC + [S]CBr | 290.8 |
| C-S | CSC[S] + [CH2]Br | 309.5 |
| C-Br | [CH2]SCSC + [Br] | 266.9 |
| C-H | [CH2]SCSCBr + [H] | 396.5 |
| C-H | CS[CH]SCBr + [H] | 382.1 |
| C-H | CSCS[CH]Br + [H] | 396.3 |

CSCSCC#N:

| bond | radicals formed | bond dissociation enthalpy (kJ/mol) |
| --- | --- | --- |
| C-S | [CH3] + N#CCSC[S] | 316.1 |
| C-S | C[S] + [CH2]SCC#N | 286.7 |
| C-S | [CH2]SC + N#CC[S] | 292.9 |
| C-S | CSC[S] + [CH2]C#N | 275.6 |
| C-C | [CH2]SCSC + [C]#N | 468.9 |
| C-H | [CH2]SCSCC#N + [H] | 396.6 |
| C-H | CS[CH]SCC#N + [H] | 379.8 |
| C-H | CSCS[CH]C#N + [H] | 364.5 |

CSCSCC(=O)O:

| bond | radicals formed | bond dissociation enthalpy (kJ/mol) |
| --- | --- | --- |
| C-S | [CH3] + O=C(O)CSC[S] | 313.6 |
| C-S | C[S] + [CH2]SCC(=O)O | 283.3 |
| C-S | [CH2]SC + O=C(O)C[S] | 288.5 |
| C-S | CSC[S] + [CH2]C(=O)O | 289.9 |
| C-C | [CH2]SCSC + O=[C]O | 354.4 |
| C-O | CSCSC[C]=O + [OH] | 451.7 |
| C-H | [CH2]SCSCC(=O)O + [H] | 395.6 |
| C-H | CS[CH]SCC(=O)O + [H] | 381.0 |
| C-H | CSCS[CH]C(=O)O + [H] | 363.7 |
| O-H | CSCSCC([O])=O + [H] | 449.5 |

CSCSCC(C)C:

| bond | radicals formed | bond dissociation enthalpy (kJ/mol) |
| --- | --- | --- |
| C-S | [CH3] + CC(C)CSC[S] | 309.8 |
| C-S | C[S] + [CH2]SCC(C)C | 278.1 |
| C-S | [CH2]SC + CC(C)C[S] | 280.4 |
| C-S | CSC[S] + [CH2]C(C)C | 313.3 |
| C-C | [CH2]SCSC + C[CH]C | 341.5 |
| C-C | C[CH]CSCSC + [CH3] | 364.2 |
| C-H | [CH2]SCSCC(C)C + [H] | 394.9 |
| C-H | CS[CH]SCC(C)C + [H] | 375.9 |
| C-H | CSCS[CH]C(C)C + [H] | 393.9 |
| C-H | CSCSC[C](C)C + [H] | 398.2 |
| C-H | [CH2]C(C)CSCSC + [H] | 425.6 |